Proton affinities (computed, gas phase, 298.15 K, ±0.5 kcal/mol)

**CCCC(=O)N=CF**

ion formed: atom | proton affinity (kcal/mol)
CCCC(=O)[NH+]=CF: N | 199.6
CCCC(=[OH+])N=CF: O | 196.2

**COP(C)(=O)OCC(F)(F)F**

COP(C)(=[OH+])OCC(F)(F)F: O | 206.9
C[OH+]P(C)(=O)OCC(F)(F)F: O | 181.6
COP(C)(=O)[OH+]CC(F)(F)F: O | 176.3

**CC(=O)NC(NC(=O)c1ccccc1)S(C)(=O)=O**

CC(=[OH+])NC(NC(=O)c1ccccc1)S(C)(=O)=O: O | 222.7
CC(=O)NC(NC(=[OH+])c1ccccc1)S(C)(=O)=O: O | 214.0
CC(=O)NC(NC(=O)c1ccccc1)S(C)(=O)=[OH+]: O | 206.4